Calculated positions (Å) and forces (eV/Å, ±0.009), distorted molecules. Atoms in the order of the SMILES, hydrogens last

# C=CO[C@@H](S)/C=C\[SiH3]

Energy above the relaxed shape: 2.07 eV

| atom | x (Å) | y (Å) | z (Å) | Fx (eV/Å) | Fy (eV/Å) | Fz (eV/Å) |
| --- | --- | --- | --- | --- | --- | --- |
| C1 | 0.69 | 1.39 | -2.45 | -2.16 | -4.15 | 1.82 |
| C2 | 0.18 | 0.18 | -1.92 | 2.17 | 4.08 | -3.85 |
| O3 | 0.00 | 0.02 | -0.62 | 0.27 | 0.16 | 0.63 |
| C4 | -0.69 | -1.11 | -0.32 | -1.50 | -2.15 | 3.18 |
| S5 | 0.15 | -2.71 | -0.77 | 0.32 | 0.92 | 0.99 |
| C6 | -1.06 | -1.04 | 1.28 | -0.21 | -2.44 | -5.48 |
| C7 | -0.53 | -0.14 | 2.04 | -0.26 | 1.19 | 2.56 |
| Si8 | 0.66 | 1.29 | 1.64 | -8.12 | 1.51 | 5.26 |
| H9 | 0.79 | 2.21 | -1.77 | 0.38 | 0.47 | -0.29 |
| H10 | 0.74 | 1.36 | -3.52 | 0.31 | 0.64 | -0.17 |
| H11 | -0.02 | -0.64 | -2.61 | -0.01 | 0.06 | 0.63 |
| H12 | -1.62 | -1.21 | -0.89 | -0.15 | 0.43 | -0.06 |
| H13 | 1.08 | -2.50 | 0.20 | -0.17 | -0.39 | -0.42 |
| H14 | -1.76 | -1.84 | 1.52 | 0.23 | 0.50 | 0.32 |
| H15 | -1.04 | -0.26 | 3.03 | 1.21 | 0.73 | -0.49 |
| H16 | 0.76 | 1.79 | 3.14 | 0.17 | 0.02 | -1.47 |
| H17 | -0.04 | 2.22 | 0.81 | -0.13 | 0.70 | -0.36 |
| H18 | 1.78 | 0.96 | 1.26 | 7.66 | -2.26 | -2.81 |

Bond to hydrogen, length, relaxed length, force on H away from its neighbour:
C1–H9 1.07 1.07 0.21
C1–H10 1.07 1.08 0.17
C2–H11 1.09 1.09 -0.44
C4–H12 1.10 1.10 0.12
S5–H13 1.36 1.34 -0.48
C6–H14 1.09 1.08 -0.44
C7–H15 1.12 1.08 -1.06
Si8–H16 1.58 1.48 -1.37
Si8–H17 1.43 1.46 0.73
Si8–H18 1.23 1.48 8.46

# C=CC/C=C/[C@@H]1C[C@H]1C1CC1

Energy above the relaxed shape: 6.70 eV

| atom | x (Å) | y (Å) | z (Å) | Fx (eV/Å) | Fy (eV/Å) | Fz (eV/Å) |
| --- | --- | --- | --- | --- | --- | --- |
| C1 | 2.49 | 4.57 | -0.43 | -0.59 | 4.70 | 4.93 |
| C2 | 1.38 | 3.93 | -0.25 | -3.37 | 0.14 | 0.81 |
| C3 | 0.88 | 2.75 | -1.12 | 5.94 | 6.98 | -5.01 |
| C4 | 0.70 | 1.74 | -0.33 | -2.35 | -11.88 | 4.36 |
| C5 | -0.45 | 0.91 | -0.35 | 0.69 | 3.17 | -1.53 |
| C6 | -0.70 | -0.35 | 0.37 | -3.66 | 4.43 | 2.94 |
| C7 | 0.32 | -1.29 | 0.81 | 6.57 | 4.15 | -4.33 |
| C8 | -0.54 | -1.56 | -0.30 | -4.40 | -4.23 | 6.58 |
| C9 | -1.48 | -2.69 | -0.22 | -0.54 | -0.55 | 1.68 |
| C10 | -1.78 | -3.24 | 1.12 | -8.80 | 4.71 | 8.74 |
| C11 | -1.09 | -4.01 | 0.35 | 8.33 | -8.02 | -6.85 |
| H12 | 3.18 | 4.49 | -1.13 | 2.68 | -1.07 | -3.13 |
| H13 | 2.76 | 5.54 | 0.29 | -0.86 | -2.68 | -1.68 |
| H14 | 0.60 | 4.28 | 0.57 | 1.89 | -0.91 | -1.70 |
| H15 | 0.10 | 3.01 | -1.73 | -2.44 | 0.87 | -1.10 |
| H16 | 1.76 | 2.60 | -1.99 | -1.69 | 0.06 | 2.21 |
| H17 | 1.59 | 1.13 | 0.06 | -1.07 | 1.56 | 0.19 |
| H18 | -1.28 | 1.32 | -1.10 | 1.35 | -1.00 | 1.85 |
| H19 | -1.65 | -0.25 | 1.07 | 1.97 | -0.38 | -1.40 |
| H20 | 1.51 | -0.92 | 0.49 | -3.55 | -1.34 | 1.14 |
| H21 | 0.25 | -1.72 | 1.67 | -0.37 | -2.44 | 4.57 |
| H22 | -0.25 | -1.55 | -1.14 | 4.66 | 0.76 | -10.69 |
| H23 | -2.28 | -2.80 | -0.87 | -1.06 | 0.46 | -1.25 |
| H24 | -1.45 | -2.74 | 2.10 | 0.07 | -0.85 | -1.78 |
| H25 | -2.90 | -3.60 | 1.39 | 2.34 | 1.07 | -0.91 |
| H26 | 0.09 | -4.12 | 0.55 | -2.78 | -0.03 | -0.54 |
| H27 | -1.53 | -4.97 | -0.25 | 1.07 | 2.31 | 1.90 |

Bond to hydrogen, length, relaxed length, force on H away from its neighbour:
C1–H12 0.99 1.08 4.18
C1–H13 1.24 1.08 -3.26
C2–H14 1.18 1.09 -2.69
C3–H15 1.02 1.10 2.74
C3–H16 1.25 1.09 -2.74
C4–H17 1.15 1.09 -1.59
C5–H18 1.19 1.10 -2.45
C6–H19 1.18 1.09 -2.44
C7–H20 1.29 1.08 -3.95
C7–H21 0.96 1.08 5.19
C8–H22 0.89 1.09 11.63
C9–H23 1.04 1.08 1.55
C10–H24 1.15 1.08 -1.87
C10–H25 1.21 1.08 -2.69
C11–H26 1.20 1.08 -2.82
C11–H27 1.21 1.08 -3.15